Geometry and vibrations, calculated (gas phase, Å, at the energy minimum)

CS(=O)(=O)COCCN, C4H11NO3S:

Harmonic vibrations (cm^-1): 80, 99, 123, 173, 209, 221, 251, 291, 302, 324, 361, 412, 450, 512, 554, 692, 796, 822, 869, 934, 950, 989, 1007, 1019, 1085, 1123, 1155, 1177, 1244, 1273, 1310, 1331, 1342, 1358, 1367, 1422, 1452, 1457, 1471, 1476, 1511, 1513, 1662, 2989, 3030, 3035, 3047, 3073, 3100, 3127, 3158, 3170, 3494, 3591
Zero-point energy: 4.524 eV
Entropy at 298.15 K (vibrations below 60 cm^-1 counted as 60): 414.3 J/(mol K)
Rotational constants (GHz): 2.482, 0.967, 0.862

20
CS(=O)(=O)COCCN C4H11NO3S
S -0.506 0.016 -1.863
H -1.895 1.611 -0.831
H 0.567 -1.439 2.738
H -2.417 -0.067 -0.525
H 0.541 2.117 -1.988
H 2.533 -0.754 1.517
H 0.702 0.319 2.696
C -0.780 -0.510 1.409
H 1.328 0.998 -0.803
C -1.564 0.618 -0.534
C 0.876 1.103 -1.788
C 0.575 -0.567 2.073
H 1.555 0.765 -2.568
H -1.569 -0.541 2.165
H -0.897 -1.359 0.736
O -1.227 0.218 -3.087
N 1.639 -0.592 1.075
O -0.048 -1.304 -1.516
O -0.896 0.714 0.679
H 1.482 -1.345 0.415

CS(=O)(=O)COCCO, C4H10O4S:

Harmonic vibrations (cm^-1): 59, 81, 122, 160, 186, 220, 266, 305, 329, 357, 414, 461, 513, 522, 621, 705, 793, 833, 908, 959, 973, 999, 1020, 1094, 1128, 1163, 1179, 1248, 1282, 1318, 1344, 1356, 1374, 1403, 1422, 1440, 1455, 1466, 1467, 1491, 1494, 3032, 3036, 3042, 3066, 3086, 3110, 3114, 3173, 3183, 3730
Zero-point energy: 4.185 eV
Entropy at 298.15 K (vibrations below 60 cm^-1 counted as 60): 414.5 J/(mol K)
Rotational constants (GHz): 2.435, 0.980, 0.861

19
CS(=O)(=O)COCCO C4H10O4S
O 0.486 0.444 -2.325
C 0.329 0.731 2.489
H 0.443 -1.889 1.110
H 0.311 -0.099 3.189
C -0.899 0.450 -2.050
H -1.195 1.365 -1.532
H -2.425 -0.788 -1.202
H -0.969 -1.666 -1.709
H 0.815 1.596 2.934
H 0.958 -1.353 -0.520
O 1.296 1.396 0.184
H -1.424 0.416 -3.006
H 0.926 0.924 -1.614
S 1.314 0.283 1.100
O -0.923 -0.712 0.127
C 0.397 -1.082 0.377
C -1.337 -0.750 -1.241
H -0.668 0.981 2.139
O 2.567 -0.246 1.550

CS(=O)(=O)COCCc1ccccc1, C10H14O3S:

Harmonic vibrations (cm^-1): 35, 51, 59, 83, 108, 179, 187, 211, 228, 253, 316, 333, 353, 376, 410, 447, 473, 502, 534, 596, 628, 691, 710, 760, 782, 797, 845, 861, 923, 943, 969, 985, 989, 1004, 1006, 1021, 1038, 1051, 1068, 1114, 1158, 1173, 1181, 1201, 1228, 1234, 1268, 1294, 1330, 1334, 1353, 1360, 1371, 1382, 1433, 1452, 1461, 1468, 1480, 1491, 1525, 1534, 1632, 1654, 3022, 3029, 3048, 3060, 3091, 3107, 3126, 3168, 3174, 3176, 3176, 3187, 3197, 3207
Zero-point energy: 6.242 eV
Entropy at 298.15 K (vibrations below 60 cm^-1 counted as 60): 490.6 J/(mol K)
Rotational constants (GHz): 0.988, 0.460, 0.386

28
CS(=O)(=O)COCCc1ccccc1 C10H14O3S
C -0.717 -2.877 -0.954
H 2.687 -0.549 1.527
C 2.179 -0.126 0.658
C 1.502 1.159 1.091
C -0.078 2.686 0.190
H -1.973 1.468 -1.749
H 0.743 0.956 1.846
O -1.590 1.161 1.722
C 0.231 -2.294 -1.788
C 1.190 -1.114 0.097
H 2.939 0.103 -0.088
H -2.906 0.406 -0.655
H 0.140 3.315 1.058
H -0.202 3.310 -0.694
H -1.453 -3.557 -1.359
H 1.906 -0.958 -1.916
C -0.712 -2.580 0.406
H 0.234 -2.519 -2.845
S -1.692 1.965 0.535
C 0.234 -1.705 0.925
O -2.642 3.039 0.479
H 0.220 -1.468 1.981
C -1.945 0.882 -0.834
C 1.176 -1.418 -1.263
O 0.892 1.726 -0.072
H 2.229 1.870 1.493
H -1.447 -3.026 1.061
H -1.147 0.144 -0.853

CS(=O)(=O)COCS, C3H8O3S2:

Harmonic vibrations (cm^-1): 52, 64, 147, 170, 195, 244, 288, 311, 341, 414, 458, 477, 528, 699, 708, 792, 818, 927, 953, 972, 1007, 1076, 1123, 1176, 1265, 1316, 1330, 1351, 1357, 1382, 1457, 1466, 1468, 1494, 2707, 3046, 3065, 3089, 3131, 3170, 3172, 3179
Zero-point energy: 3.247 eV
Entropy at 298.15 K (vibrations below 60 cm^-1 counted as 60): 407.6 J/(mol K)
Rotational constants (GHz): 3.253, 0.742, 0.716

16
CS(=O)(=O)COCS C3H8O3S2
C -1.066 -0.752 -1.976
C 1.415 -0.358 1.313
H -0.876 -0.683 -3.044
H -2.134 -0.803 -1.781
O -1.264 1.830 -1.643
S -0.422 0.732 -1.272
O 0.067 -0.628 0.957
O 0.988 0.773 -1.543
H -0.539 -1.599 -1.547
H 1.936 0.160 0.511
S 1.592 0.678 2.783
H -1.706 0.312 0.659
H 1.869 -1.327 1.484
C -0.644 0.479 0.490
H -0.343 1.418 0.961
H 1.127 -0.230 3.648

CS(=O)(=O)COCc1ccc(C(F)(F)F)cc1, C10H11F3O3S:

Harmonic vibrations (cm^-1): 8, 19, 34, 37, 68, 114, 135, 178, 196, 216, 228, 282, 308, 324, 352, 368, 408, 416, 422, 455, 474, 528, 531, 585, 602, 644, 652, 695, 747, 777, 796, 833, 861, 871, 927, 946, 971, 982, 996, 999, 1033, 1041, 1090, 1130, 1133, 1178, 1180, 1205, 1209, 1244, 1268, 1302, 1334, 1339, 1353, 1355, 1359, 1375, 1409, 1452, 1456, 1464, 1466, 1514, 1560, 1632, 1670, 3038, 3063, 3077, 3128, 3133, 3171, 3178, 3185, 3187, 3208, 3217
Zero-point energy: 5.599 eV
Entropy at 298.15 K (vibrations below 60 cm^-1 counted as 60): 541.3 J/(mol K)
Rotational constants (GHz): 1.046, 0.170, 0.161

28
CS(=O)(=O)COCc1ccc(C(F)(F)F)cc1 C10H11F3O3S
H -2.645 -1.838 1.112
H -0.541 1.082 -1.851
C -0.090 1.473 -0.942
F -1.455 -1.160 4.737
H 0.258 2.128 1.664
H -0.246 2.549 -0.896
C -0.677 0.796 0.263
C 2.597 0.233 -3.657
C -0.900 0.626 2.662
F -2.670 -2.412 3.472
C -1.491 -0.323 0.113
O 1.341 1.338 -1.005
O 2.401 -2.057 -2.416
H 2.163 1.228 -3.624
H 2.886 0.069 -0.729
C 1.827 0.033 -0.979
H -0.672 0.985 3.654
S 1.700 -0.815 -2.558
F -3.409 -0.501 4.130
C -2.311 -1.147 3.709
H 2.480 -0.205 -4.645
O 0.322 -0.808 -2.965
C -1.718 -0.491 2.498
C -0.384 1.264 1.545
H 1.306 -0.623 -0.276
H -1.698 -0.699 -0.880
C -2.018 -0.967 1.229
H 3.643 0.242 -3.364

C[S@](=O)COCC(=O)O, C4H8O4S:

Harmonic vibrations (cm^-1): 48, 88, 102, 183, 210, 222, 271, 278, 339, 389, 442, 516, 608, 650, 708, 716, 892, 902, 913, 966, 972, 1006, 1041, 1069, 1174, 1256, 1282, 1323, 1331, 1345, 1397, 1441, 1458, 1469, 1477, 1496, 1830, 3040, 3049, 3052, 3112, 3132, 3156, 3168, 3340
Zero-point energy: 3.525 eV
Entropy at 298.15 K (vibrations below 60 cm^-1 counted as 60): 408.8 J/(mol K)
Rotational constants (GHz): 2.648, 0.890, 0.795

17
C[S@](=O)COCC(=O)O C4H8O4S
H -0.568 0.265 -2.677
O -1.724 2.327 -1.931
C -0.188 -0.968 2.138
O -0.704 2.148 0.033
C 0.667 -1.307 -0.398
H -0.031 -0.511 3.111
S 1.307 -0.683 1.197
C -0.201 0.514 -1.684
H 0.396 -2.353 -0.254
H 0.042 1.636 0.425
C -0.957 1.749 -1.208
H 1.501 -1.233 -1.099
O 1.398 0.800 1.009
H 0.865 0.744 -1.724
O -0.445 -0.586 -0.806
H -1.022 -0.501 1.620
H -0.337 -2.041 2.248